Vibrations, calculated (gas phase, harmonic)

Oc1nc(SCC(F)(F)F)ns1, C4H3F3N2OS2:

Frequencies (harmonic, cm-1): 35, 50, 52, 160, 175, 206, 254, 292, 359, 378, 436, 437, 450, 537, 542, 602, 618, 648, 698, 729, 792, 825, 863, 890, 960, 1124, 1161, 1173, 1279, 1290, 1316, 1353, 1392, 1450, 1488, 1566, 3095, 3163, 3781
Zero-point energy: 219.0 kJ/mol
Entropy at 298.15 K (vibrations below 60 cm^-1 counted as 60): 443.4 J/(mol K)
Rotational constants (GHz): 1.718, 0.372, 0.337

CC(C)(C)/C=C/Br, C6H11Br:

Frequencies (harmonic, cm-1): 91, 141, 155, 234, 237, 285, 309, 332, 341, 422, 443, 478, 739, 792, 800, 942, 947, 960, 963, 973, 1051, 1056, 1199, 1246, 1272, 1307, 1326, 1399, 1402, 1428, 1486, 1492, 1495, 1510, 1511, 1526, 1665, 3026, 3028, 3032, 3103, 3106, 3108, 3111, 3112, 3114, 3149, 3233
Zero-point energy: 407.2 kJ/mol
Entropy at 298.15 K (vibrations below 60 cm^-1 counted as 60): 388.9 J/(mol K)
Rotational constants (GHz): 4.307, 0.630, 0.624

CC(C)(C)/C=C\Br, C6H11Br:

Frequencies (harmonic, cm-1): 66, 136, 215, 235, 243, 275, 297, 371, 373, 398, 499, 590, 650, 708, 785, 931, 942, 952, 954, 965, 1057, 1060, 1206, 1250, 1254, 1306, 1355, 1401, 1401, 1431, 1485, 1493, 1495, 1508, 1512, 1526, 1658, 3026, 3032, 3036, 3102, 3105, 3106, 3113, 3127, 3133, 3135, 3225
Zero-point energy: 407.5 kJ/mol
Entropy at 298.15 K (vibrations below 60 cm^-1 counted as 60): 385.8 J/(mol K)
Rotational constants (GHz): 3.714, 0.885, 0.848